Electron affinities of radicals (calculated, isolated molecules, 298.15 K, ±0.02 eV):

radical                   anion                      electron affinity (eV)
CN(C)C1[CH]C(=O)N(C=O)C1  CN(C)C1[CH-]C(=O)N(C=O)C1  2.496